Geometry (calculated, gas phase, Å, at the energy minimum)

C=C(C)C(=O)C(=O)c1ccc([N+](=O)[O-])cc1, C11H9NO4:

Rotational constants (GHz): 1.419, 0.238, 0.219

25
C=C(C)C(=O)C(=O)c1ccc([N+](=O)[O-])cc1
O -2.886 -4.654 0.539
C 2.404 3.432 0.413
H 3.470 3.582 0.257
C -0.688 -0.535 0.952
C -0.149 0.842 -1.096
C 0.490 1.924 -0.224
C -1.891 -2.459 -0.685
H 1.875 4.350 0.162
C -1.351 -1.312 -1.243
O -2.299 -3.958 2.505
H -2.361 -3.220 -1.287
C 2.670 1.610 -1.286
N -2.377 -3.839 1.292
H -0.240 0.215 1.586
C -1.813 -2.619 0.691
H 3.715 1.853 -1.410
C -1.224 -1.682 1.523
H -1.385 -1.146 -2.309
H -1.195 -1.853 2.587
O -0.216 2.467 0.605
C -0.749 -0.348 -0.430
C 1.906 2.297 -0.426
H 2.271 0.808 -1.888
H 2.218 3.241 1.468
O -0.197 1.005 -2.297

C=C(C)C(=O)C(N)=O, C5H7NO2:

Rotational constants (GHz): 3.562, 1.663, 1.153

15
C=C(C)C(=O)C(N)=O
H -1.847 -0.031 -2.403
C -0.353 0.031 -0.878
H 0.282 -0.008 3.000
H -2.143 -1.135 -1.048
C 0.642 0.330 -1.725
N 1.183 0.053 2.561
O -1.095 -0.242 1.330
H 0.428 0.447 -2.779
H 1.657 0.452 -1.386
H -2.426 0.577 -0.841
C -1.774 -0.148 -1.325
O 2.302 -0.152 0.598
C -0.145 -0.100 0.579
H 2.028 -0.005 3.097
C 1.262 -0.069 1.221

C=CC(=O)C(=O)C(=O)OC, C6H6O4:

Rotational constants (GHz): 2.953, 0.767, 0.696

16
C=CC(=O)C(=O)C(=O)OC
C -2.588 0.054 -0.097
H -4.533 0.805 0.224
C -0.200 -0.784 -0.483
H 3.826 -0.839 -0.284
C 3.316 -0.312 0.517
C -3.470 0.994 0.249
H 3.411 0.759 0.368
H 3.704 -0.607 1.483
C 1.267 -0.383 -0.578
H -2.885 -0.934 -0.418
O 1.728 0.114 -1.569
O 1.924 -0.678 0.536
C -1.143 0.343 -0.058
O -0.645 1.389 0.302
H -3.128 1.971 0.562
O -0.582 -1.894 -0.753